**Calculated geometry (isolated molecules, Å, at the energy minimum)**

19
C6H9ClO2S
O -0.305 -0.740 0.213
H 0.667 2.001 -2.436
H 1.891 -1.200 1.043
H -1.090 0.669 1.495
H -0.872 -3.030 -0.879
O -1.811 1.746 -0.967
C -1.716 -2.388 -0.678
H -2.707 -2.722 -0.935
Cl 3.501 -0.030 2.349
H -2.370 -0.501 0.065
H 1.205 1.625 2.051
C 1.053 0.686 1.536
C -1.561 -1.190 -0.127
C -0.241 0.513 0.820
S -0.456 1.912 -0.388
C 0.710 1.302 -1.605
C 1.998 -0.249 1.538
H 0.397 0.309 -1.920
H 1.709 1.286 -1.174

Structure: C=CO[C@@H](/C=C/Cl)[S@@](C)=O

19
C6H9ClO2S
C -0.075 -0.469 -0.215
H 0.043 -0.663 -3.485
Cl 1.253 2.011 1.254
H -0.210 -2.040 3.093
H -0.375 -0.340 2.581
C 0.300 -0.225 -2.533
H -1.010 2.670 1.010
C -0.858 0.744 0.138
H 1.561 1.210 -3.328
H 1.149 -1.238 2.260
S -0.627 -1.909 0.797
H 1.390 1.279 -1.488
O -2.097 -1.824 0.930
H 0.998 -0.351 -0.044
C 1.129 0.812 -2.424
C -0.394 1.821 0.764
C 0.065 -1.306 2.341
H -1.908 0.715 -0.118
O -0.336 -0.897 -1.534

Structure: C=CO[C@@H](/C=C\Cl)[S@@](C)=O